## Reaction enthalpies from bond strengths, calculated (gas phase, 298.15 K, bond dissociation enthalpies in kJ/mol, machine-learned potential, ±1.8 kJ/mol)

C=CC[SiH2]CO + N → NC[SiH2]CO + C=C; broken C-C in C=CC[SiH2]CO 415.4, N-H in N 448.6; formed C-N in NC[SiH2]CO 346.6, C-H in C=C 462.1; ΔH 864.0 - 808.7 = 55.3 kJ/mol